# Binding of pairs of molecules, calculated (gas phase, best geometry found, against the relaxed molecules far apart, from a machine-learned potential, ±0.1 kcal/mol)

| pair | energy gained on contact (kcal/mol) | closest contact |
| --- | --- | --- |
| N#CCBCN with FC(F)F (fluoroform) | 6.1 | N···H 2.34 Å |